**Enthalpies of homolysis of N#Cc1cc(=O)[nH]c(=O)[nH]1, calculated (isolated molecules, 298.15 K, from a machine-learned potential, ±0.5 kcal/mol)**

{"bond": "C-C", "radicals_formed": "[C]#N + O=c1c[c][nH]c(=O)[nH]1", "enthalpy_of_homolysis_kcal_per_mol": 127.7}
{"bond": "C-H", "radicals_formed": "N#Cc1[c]c(=O)[nH]c(=O)[nH]1 + [H]", "enthalpy_of_homolysis_kcal_per_mol": 121.1}
{"bond": "N-H", "radicals_formed": "N#CC1=CC(=O)[N]C(=O)N1 + [H]", "enthalpy_of_homolysis_kcal_per_mol": 123.0}
{"bond": "N-H", "radicals_formed": "N#CC1=CC(=O)NC(=O)[N]1 + [H]", "enthalpy_of_homolysis_kcal_per_mol": 102.5}